# Conformers (computed, isolated molecules, atoms numbered as in the SMILES, hydrogens last, ±0.4 kJ/mol)

## O=CC/C(F)=N/O

| conformer | shape | ΔE (kJ/mol) |
| --- | --- | --- |
| 1 | O1-C2-C3-C4 -137°; C2-C3-C4-F5 67°; C4-N6-O7-H11 179° | 0.0 |
| 2 | O1-C2-C3-C4 -6°; C2-C3-C4-F5 -70°; C4-N6-O7-H11 179° | 0.4 |
| 3 | O1-C2-C3-C4 -134°; C2-C3-C4-F5 69°; C4-N6-O7-H11 0° | 8.9 |

11
O=CC/C(F)=N/O conformer 1, 0.0 kJ/mol
O 2.839 -0.820 -0.023
C 1.842 -0.195 0.224
C 0.469 -0.828 0.333
C -0.568 -0.011 -0.345
F -0.449 0.051 -1.670
N -1.477 0.603 0.288
O -2.312 1.318 -0.566
H 1.879 0.892 0.412
H 0.207 -0.888 1.389
H 0.510 -1.831 -0.089
H -2.941 1.706 0.046

11
O=CC/C(F)=N/O conformer 2, 0.4 kJ/mol
O -0.648 0.340 -2.145
C -0.395 1.221 -1.366
C -0.030 0.989 0.084
C -0.153 -0.432 0.487
F -1.399 -0.887 0.561
N 0.858 -1.147 0.749
O 0.498 -2.444 1.106
H -0.406 2.279 -1.677
H 0.996 1.321 0.239
H -0.674 1.615 0.707
H 1.353 -2.854 1.255

11
O=CC/C(F)=N/O conformer 3, 8.9 kJ/mol
O 0.049 0.249 -2.849
C 0.458 0.324 -1.721
C 0.178 -0.727 -0.663
C -0.247 -0.116 0.618
F -1.463 0.472 0.585
N 0.459 -0.099 1.668
O -0.090 0.539 2.760
H 1.089 1.167 -1.393
H -0.577 -1.415 -1.039
H 1.104 -1.268 -0.469
H -0.961 0.874 2.503

## O=CC/C(F)=N\O

| conformer | shape | ΔE (kJ/mol) |
| --- | --- | --- |
| 1 | O1-C2-C3-C4 136°; C2-C3-C4-F5 -94°; C4-N6-O7-H11 177° | 0.0 |
| 2 | O1-C2-C3-C4 -1°; C2-C3-C4-F5 -84°; C4-N6-O7-H11 -179° | 0.3 |

11
O=CC/C(F)=N\O conformer 1, 0.0 kJ/mol
O -0.875 1.573 2.043
C -0.290 0.779 1.355
C -0.833 0.270 0.032
C 0.226 0.243 -1.011
F 0.287 1.321 -1.786
N 1.098 -0.647 -1.237
O 0.934 -1.713 -0.337
H 0.682 0.357 1.660
H -1.663 0.897 -0.280
H -1.176 -0.753 0.194
H 1.610 -2.327 -0.632

11
O=CC/C(F)=N\O conformer 2, 0.3 kJ/mol
O -1.861 0.247 -1.088
C -1.474 -0.642 -0.377
C -0.033 -0.823 0.049
C 0.862 0.213 -0.523
F 1.294 -0.041 -1.755
N 1.263 1.297 -0.010
O 0.728 1.450 1.278
H -2.169 -1.401 0.020
H 0.298 -1.813 -0.270
H 0.008 -0.790 1.137
H 1.084 2.301 1.539

## C[C@H]1[C@@H](C#N)NC[C@@H]1C(F)(F)F

| conformer | shape | ΔE (kJ/mol) |
| --- | --- | --- |
| 1 | C7-C8-C9-F10 -56° | 0.0 |
| 2 | C7-C8-C9-F10 178° | 5.9 |

## O=C(Oc1nccnn1)[C@H]1CN[C@](Cl)(OC(F)(F)F)[C@@H](B(O)O)C1

| conformer | shape | ΔE (kJ/mol) |
| --- | --- | --- |
| 1 | O1-C2-O3-C4 2°; C2-O3-C4-N5 83°; O1-C2-C10-C11 -115°; N12-C13-O15-C16 72°; C13-O15-C16-F17 -153°; C2 on C10 equatorial; Cl14 on C13 axial; O15 on C13 equatorial; B21 on C20 equatorial | 0.0 |
| 2 | O1-C2-O3-C4 -1°; C2-O3-C4-N5 91°; O1-C2-C10-C11 139°; N12-C13-O15-C16 35°; C13-O15-C16-F17 -79°; C2 on C10 equatorial; Cl14 on C13 axial; O15 on C13 equatorial; B21 on C20 equatorial | 2.1 |
| 3 | O1-C2-O3-C4 -2°; C2-O3-C4-N5 90°; O1-C2-C10-C11 -6°; N12-C13-O15-C16 -38°; C13-O15-C16-F17 -166°; C2 on C10 equatorial; Cl14 on C13 axial; O15 on C13 equatorial; B21 on C20 equatorial; hydrogen bond O23-H···O15 2.07 Å | 11.6 |
| 4 | O1-C2-O3-C4 0°; C2-O3-C4-N5 84°; O1-C2-C10-C11 126°; N12-C13-O15-C16 37°; C13-O15-C16-F17 161°; C2 on C10 equatorial; Cl14 on C13 axial; O15 on C13 equatorial; B21 on C20 equatorial | 24.1 |
| 5 | O1-C2-O3-C4 -131°; C2-O3-C4-N5 -164°; O1-C2-C10-C11 -65°; N12-C13-O15-C16 142°; C13-O15-C16-F17 -78°; C2 on C10 equatorial; Cl14 on C13 axial; O15 on C13 equatorial; B21 on C20 equatorial | 57.1 |

## O=C(Oc1nccnn1)[C@H]1CN[C@@](Cl)(OC(F)(F)F)[C@H](B(O)O)C1

| conformer | shape | ΔE (kJ/mol) |
| --- | --- | --- |
| 1 | O1-C2-O3-C4 4°; C2-O3-C4-N5 78°; O1-C2-C10-C11 -129°; N12-C13-O15-C16 -46°; C13-O15-C16-F17 -149°; C2 on C10 equatorial; Cl14 on C13 equatorial; O15 on C13 axial; B21 on C20 axial; hydrogen bond O22-H···N12 2.11 Å | 0.0 |
| 2 | O1-C2-O3-C4 163°; C2-O3-C4-N5 -58°; O1-C2-C10-C11 -11°; N12-C13-O15-C16 -69°; C13-O15-C16-F17 35°; C2 on C10 equatorial; Cl14 on C13 equatorial; O15 on C13 axial; B21 on C20 axial; hydrogen bond O22-H···N12 2.08 Å | 2.9 |
| 3 | O1-C2-O3-C4 -8°; C2-O3-C4-N5 101°; O1-C2-C10-C11 -26°; N12-C13-O15-C16 -70°; C13-O15-C16-F17 153°; hydrogen bond O22-H···O15 2.26 Å | 20.0 |
| 4 | O1-C2-O3-C4 -140°; C2-O3-C4-N5 30°; O1-C2-C10-C11 -62°; N12-C13-O15-C16 169°; C13-O15-C16-F17 41°; C2 on C10 equatorial; Cl14 on C13 equatorial; O15 on C13 axial; B21 on C20 axial | 32.5 |

## CS(=O)(=O)N[C@H](Br)C(=O)O

| conformer | shape | ΔE (kJ/mol) |
| --- | --- | --- |
| 1 | C1-S2-N5-C6 81°; S2-N5-C6-Br7 -86°; N5-C6-C8-O9 -143°; C6-C8-O10-H16 179° | 0.0 |
| 2 | C1-S2-N5-C6 -73°; S2-N5-C6-Br7 -140°; N5-C6-C8-O9 14°; C6-C8-O10-H16 -178° | 6.4 |
| 3 | C1-S2-N5-C6 -72°; S2-N5-C6-Br7 -135°; N5-C6-C8-O9 -138°; C6-C8-O10-H16 178° | 13.5 |
| 4 | C1-S2-N5-C6 -78°; S2-N5-C6-Br7 -127°; N5-C6-C8-O9 -17°; C6-C8-O10-H16 -13° | 15.4 |
| 5 | C1-S2-N5-C6 115°; S2-N5-C6-Br7 70°; N5-C6-C8-O9 -22°; C6-C8-O10-H16 176° | 15.8 |

16
CS(=O)(=O)N[C@H](Br)C(=O)O conformer 1, 0.0 kJ/mol
C -1.918 -0.008 1.557
S -0.218 0.451 1.610
O -0.139 1.862 1.434
O 0.381 -0.219 2.713
N 0.478 -0.211 0.272
C 0.384 0.382 -0.999
Br -1.264 -0.110 -2.022
C 1.522 -0.025 -1.908
O 2.040 0.706 -2.701
O 1.867 -1.309 -1.712
H -1.991 -1.092 1.569
H -2.371 0.407 0.662
H -2.371 0.414 2.450
H 0.679 -1.199 0.323
H 0.338 1.460 -0.915
H 2.580 -1.508 -2.331

16
CS(=O)(=O)N[C@H](Br)C(=O)O conformer 2, 6.4 kJ/mol
C 1.466 -1.002 -0.988
S 0.425 -1.714 0.248
O -0.042 -2.963 -0.245
O 1.092 -1.584 1.500
N -0.900 -0.745 0.330
C -0.809 0.540 0.922
Br -2.401 0.923 2.002
C -0.732 1.650 -0.111
O -0.994 1.490 -1.273
O -0.322 2.802 0.425
H 2.333 -1.653 -1.076
H 1.775 -0.011 -0.666
H 0.923 -0.957 -1.927
H -1.509 -0.813 -0.475
H 0.026 0.575 1.614
H -0.332 3.464 -0.279

16
CS(=O)(=O)N[C@H](Br)C(=O)O conformer 3, 13.5 kJ/mol
C 1.247 -1.496 0.572
S 1.695 -0.104 -0.418
O 2.825 0.518 0.179
O 1.678 -0.528 -1.778
N 0.464 0.968 -0.248
C -0.799 0.737 -0.857
Br -1.485 2.360 -1.718
C -1.882 0.290 0.104
O -2.682 -0.570 -0.136
O -1.817 0.961 1.267
H 2.041 -2.230 0.458
H 1.167 -1.181 1.608
H 0.308 -1.904 0.207
H 0.485 1.521 0.596
H -0.696 0.007 -1.651
H -2.549 0.650 1.814

16
CS(=O)(=O)N[C@H](Br)C(=O)O conformer 4, 15.4 kJ/mol
C 0.582 0.779 -1.936
S 1.217 -0.629 -1.085
O 1.309 -1.699 -2.016
O 2.324 -0.203 -0.293
N 0.044 -1.067 -0.013
C -0.135 -0.353 1.188
Br -0.120 -1.553 2.761
C -1.422 0.481 1.192
O -1.993 0.727 0.168
O -1.819 0.974 2.364
H 0.390 1.574 -1.222
H -0.332 0.496 -2.450
H 1.348 1.078 -2.647
H -0.789 -1.443 -0.444
H 0.725 0.293 1.355
H -1.329 0.545 3.079